Calculated positions (Å) and forces (meV/Å, ±9), distorted molecules. Atoms in the order of the SMILES, hydrogens last

CC(C)[C@@H](N)C(=O)NCC(F)F

Energy above the relaxed shape: 9897 meV

26
positions, forces
C -1.690 -1.110 -2.695 2089 -1020 137
C -0.712 -1.149 -1.402 135 -794 -2396
C -1.575 -2.047 -0.253 6580 15329 4214
C -0.134 0.299 -1.228 -9874 -8380 20795
N -1.377 1.136 -0.581 -1592 -8989 -3744
C 0.904 0.181 0.156 326 -1023 -10417
O 2.020 -0.251 -0.308 -1904 1022 3551
N 0.409 0.601 1.254 8539 -2443 2610
C 1.562 0.485 2.280 -8036 7049 3953
C 2.490 1.700 2.320 -4684 -3900 -1088
F 1.639 2.648 2.587 -244 3529 287
F 3.317 1.471 3.247 3037 103 3822
H -1.789 -2.156 -3.124 -476 1322 674
H -2.617 -0.528 -2.612 -84 -781 447
H -1.135 -0.548 -3.427 274 149 -677
H 0.323 -1.595 -1.655 -1921 -450 -14
H -2.344 -1.223 -0.103 283 -2219 541
H -1.640 -2.908 -0.527 -1499 -9740 -3129
H -0.583 -1.894 0.626 -3589 -975 -1800
H 0.187 0.722 -1.880 7269 8249 -13936
H -1.204 2.044 -0.524 259 5021 -795
H -2.166 0.665 -1.329 2245 3249 2928
H -0.453 0.935 1.354 -4173 1514 515
H 0.858 0.678 3.353 2545 -1149 -2650
H 2.108 -0.294 2.277 2909 -6209 -472
H 2.988 1.683 1.445 1587 1541 -3355

CN(C)C1=C[C@@H]2CC[C@H]1C2

Energy above the relaxed shape: 626 meV

25
positions, forces
C 1.784 -0.571 -1.984 -1512 -1892 1305
N 0.771 0.358 -1.486 510 -150 -757
C 0.042 0.934 -2.575 -856 2829 881
C -0.023 -0.052 -0.451 -1458 -691 1928
C -1.367 0.150 -0.189 3259 -1998 1248
C -1.622 -0.313 1.253 1294 1621 -899
C -0.937 0.828 2.112 207 -2763 1429
C 0.577 0.580 1.839 -1078 -1223 1427
C 0.545 -0.615 0.873 2091 -686 -721
C -0.600 -1.450 1.421 -780 811 -1526
H 1.295 -1.470 -2.479 508 961 149
H 2.328 -0.993 -1.135 117 242 -194
H 2.444 -0.079 -2.640 707 554 -793
H 0.736 1.313 -3.322 6 17 -5
H -0.665 0.279 -3.056 -395 -563 -127
H -0.547 1.848 -2.139 932 -1597 -982
H -2.027 0.610 -0.805 -1947 1299 -1553
H -2.643 -0.486 1.469 -940 -289 386
H -1.277 1.789 1.915 -571 1651 -674
H -1.159 0.622 3.179 140 185 -386
H 1.029 1.421 1.435 993 1465 -847
H 1.095 0.318 2.785 -230 99 -551
H 1.555 -1.147 0.810 -1362 715 -42
H -0.476 -1.700 2.442 201 -559 952
H -0.859 -2.287 0.764 165 -37 351

C/N=C(\CCCO)NC(C)=O

Energy above the relaxed shape: 1592 meV

25
positions, forces
C 2.521 0.520 1.856 -4438 -5476 188
N 1.990 0.761 0.525 458 477 279
C 0.989 0.119 0.081 -327 -1231 1811
C 0.220 -0.994 0.880 424 1425 -1661
C -0.836 -0.373 1.776 -1743 74 -1845
C -2.125 0.173 0.981 11 -2239 5283
O -2.789 -0.883 0.382 -4188 1238 5956
N 0.616 0.490 -1.203 -243 -405 -950
C -0.303 -0.087 -2.057 -768 -2008 2710
C -0.262 0.468 -3.371 2686 1048 -3593
O -1.110 -0.999 -1.744 1599 1856 -593
H 2.943 -0.561 1.946 -701 1440 -316
H 3.299 1.078 2.044 3684 3409 957
H 1.732 0.540 2.700 1192 367 -1308
H -0.208 -1.682 0.143 71 23 497
H 0.961 -1.479 1.487 337 -367 141
H -1.216 -1.149 2.414 -191 -246 492
H -0.430 0.419 2.352 422 749 674
H -1.893 0.908 0.337 939 2628 -2412
H -2.772 0.618 1.815 591 -588 -1310
H -2.337 -1.030 -0.334 3658 -1739 -6550
H 1.320 1.100 -1.625 -569 -187 273
H 0.026 -0.306 -4.160 -273 867 1224
H 0.448 1.368 -3.502 -912 -1523 345
H -1.192 0.826 -3.680 -1719 407 -293